**Reaction energies, computed (isolated molecules, 298.15 K, ±0.03 eV)**

reaction	type	heat of reaction (eV)	ΔG (eV)
CCc1nc2ccc(C(C)=O)cc2[nH]1 + O[N+](=O)[O-] -> CCc1nc2ccc(C(C)=O)c([N+](=O)[O-])c2[nH]1 + O	nitration of the aromatic ring with nitric acid	-1.147	-1.083
CCc1nc2ccc(C(C)=O)cc2[nH]1 + ClCl -> CC(=O)c1ccc2nc(CCCl)[nH]c2c1 + Cl	chlorination of a saturated carbon	-1.257	-1.215
CCc1nc2ccc(C(C)=O)cc2[nH]1 + CN -> CCc1nc2ccc(C(C)=NC)cc2[nH]1 + O	imine formation with methylamine	0.047	0.098
CCc1nc2ccc(C(C)=O)cc2[nH]1 + [H][H] -> CCc1nc2ccc(C(C)O)cc2[nH]1	hydrogenation of the C=O bond	-0.468	-0.094
Sc1ncon1 + O[N+](=O)[O-] -> O=[N+]([O-])c1nc(S)no1 + O	nitration of the aromatic ring with nitric acid	-0.634	-0.587
Sc1ncon1 + ClCl -> Sc1noc(Cl)n1 + Cl	chlorination of the aromatic ring	-1.087	-1.066
CCc1ccc2cc[nH]c2c1 + ClCl -> CCc1cc(Cl)c2cc[nH]c2c1 + Cl	chlorination of the aromatic ring	-1.322	-1.300
CCc1ccc2cc[nH]c2c1 + O[N+](=O)[O-] -> CCc1cc2[nH]ccc2cc1[N+](=O)[O-] + O	nitration of the aromatic ring with nitric acid	-1.285	-1.201
CCc1ccc2cc[nH]c2c1 + ClCl -> CC(Cl)c1ccc2cc[nH]c2c1 + Cl	chlorination of a saturated carbon	-1.329	-1.289
CCc1ccc2cc[nH]c2c1 + C -> CC + Cc1ccc2cc[nH]c2c1	exchange of groups with methane	0.111	0.058
CCC1CCN(C(N)=O)C1 + C -> CC + CC1CCN(C(N)=O)C1	exchange of groups with methane	0.115	0.078
CCC1CCN(C(N)=O)C1 + O -> CCC1CCN(C(=O)O)C1 + N	hydrolysis of the C(=O)-N bond	-0.051	-0.051
CCC1CCN(C(N)=O)C1 + ClCl -> CCC1CN(C(N)=O)CC1Cl + Cl	chlorination of a saturated carbon	-1.332	-1.291
CCC1CCN(C(N)=O)C1 + ClCl -> CCC1CCN(C(N)=O)C1Cl + Cl	chlorination of a saturated carbon	-1.539	-1.487
CSc1ccc(F)cc1 + O[N+](=O)[O-] -> CSc1ccc(F)cc1[N+](=O)[O-] + O	nitration of the aromatic ring with nitric acid	-1.078	-1.006
CSc1ccc(F)cc1 + ClCl -> Fc1ccc(SCCl)cc1 + Cl	chlorination of a saturated carbon	-1.197	-1.160
CSc1ccc(F)cc1 + O[N+](=O)[O-] -> CSc1ccc(F)c([N+](=O)[O-])c1 + O	nitration of the aromatic ring with nitric acid	-1.043	-0.967
CSc1ccc(F)cc1 + ClCl -> CSc1ccc(F)c(Cl)c1 + Cl	chlorination of the aromatic ring	-1.152	-1.128
C#CCCC(=O)N=CB(O)O + C -> C#CCC + CC(=O)N=CB(O)O	exchange of groups with methane	0.108	-0.047
C#CCCC(=O)N=CB(O)O + [H][H] -> C#CCCC(=O)NCB(O)O	hydrogenation of the C=N bond	-1.623	-1.253
C#CCCC(=O)N=CB(O)O + ClCl -> C#CC(Cl)CC(=O)N=CB(O)O + Cl	chlorination of a saturated carbon	-1.112	-1.118
C#CCCC(=O)N=CB(O)O + [H][H] -> C=CCCC(=O)N=CB(O)O	hydrogenation of the C#C bond to C=C	-1.735	-1.387
CC(=O)c1nccc(S)n1 + ClCl -> CC(=O)c1ncc(Cl)c(S)n1 + Cl	chlorination of the aromatic ring	-1.195	-1.168
CC(=O)c1nccc(S)n1 + C -> CC=O + Cc1nccc(S)n1	exchange of groups with methane	0.170	0.049
CC(=O)c1nccc(S)n1 + ClCl -> O=C(CCl)c1nccc(S)n1 + Cl	chlorination of a saturated carbon	-1.047	-1.016
CC(=O)c1nccc(S)n1 + O[N+](=O)[O-] -> CC(=O)c1nc(S)cc([N+](=O)[O-])n1 + O	nitration of the aromatic ring with nitric acid	-1.121	-1.062
CS(=O)(=O)C(N)NC(=O)c1ccccc1 + C -> CS(=O)(=O)C(N)NC=O + Cc1ccccc1	exchange of groups with methane	0.412	0.253
CS(=O)(=O)C(N)NC(=O)c1ccccc1 + ClCl -> CS(=O)(=O)C(N)NC(=O)c1ccccc1Cl + Cl	chlorination of the aromatic ring	-1.169	-1.142
CS(=O)(=O)C(N)NC(=O)c1ccccc1 + ClCl -> CS(=O)(=O)C(N)NC(=O)c1cccc(Cl)c1 + Cl	chlorination of the aromatic ring	-1.241	-1.210
CS(=O)(=O)C(N)NC(=O)c1ccccc1 + ClCl -> NC(NC(=O)c1ccccc1)S(=O)(=O)CCl + Cl	chlorination of a saturated carbon	-0.960	-0.915